Tautomers, computed (isolated molecules, 298.15 K, from a machine-learned potential, ±0.5 kcal/mol):

tautomer A,tautomer B,ΔH (A to B) (kcal/mol),ΔG (A to B) (kcal/mol)
OC=C1SCC1(O)NO,O=CC1SCC1(O)NO,-8.5,-8.0
OC=CCOc1cnc2ccccc2c1,O=CCCOc1cnc2ccccc2c1,-8.2,-8.2